Torsional energies, computed (isolated molecules, the rest relaxed at each angle, atoms numbered as in the SMILES, hydrogens last, ±0.4 kJ/mol)

**C/N=C(/C)Cc1ccccc1**

N2-C3-C5-C6 angle (degrees): relative energy (kJ/mol)
- 0: 18
- 60: 2
- 120: 1
- 180: 3
- 240: 1
- 300: 2

**N#Cc1ccc(-c2ccon2)cc1**

C5-C6-C7-C8 angle (degrees): relative energy (kJ/mol)
- 0: 0
- 60: 8
- 120: 8
- 180: 0
- 240: 8
- 300: 8